## Enthalpies of isomers of C5H4N2O3 (calculated, gas phase, 298.15 K, ±0.5 kcal/mol)

| isomer | ΔH relative to the lowest isomer listed (kcal/mol) |
| --- | --- |
| O=Cc1cc(=O)[nH]c(=O)[nH]1 | 0.0 |
| N#C[C@H]1C(=O)NC(=O)[C@@H]1O | 14.4 |
| O=Cc1cc(C(=O)O)[nH]n1 | 23.4 |
| O=Cc1cc(C(=O)O)n[nH]1 | 24.7 |
| N#C[C@H]1C(=O)N[C@@H]1C(=O)O | 26.8 |
| N#CCOC(=O)[C@H](O)C#N | 45.8 |
| O=[N+]([O-])c1ccnc(O)c1 | 80.0 |
| O=[N+]([O-])c1cccnc1O | 80.4 |
| O=c1cc([N+](=O)[O-])cc[nH]1 | 81.1 |
| O=Cc1ccc([N+](=O)[O-])[nH]1 | 90.0 |
| 2-nitrooxypyridine, O=[N+]([O-])Oc1ccccn1 | 114.0 |
| C#C[C@H]1C(=O)N[C@@H]1[N+](=O)[O-] | 133.0 |